Electron affinities of radicals (calculated, isolated molecules, 298.15 K, machine-learned potential, ±0.02 eV)

| radical | anion | electron affinity (eV) |
| --- | --- | --- |
| [O]Cc1c[nH]c(S)n1 | [O-]Cc1c[nH]c(S)n1 | 2.049 |
| [O]Cc1c[nH]c(Cl)n1 | [O-]Cc1c[nH]c(Cl)n1 | 2.095 |
| [O]Cc1c[nH]c(C(F)(F)F)n1 | [O-]Cc1c[nH]c(C(F)(F)F)n1 | 2.225 |
| [O]Cc1c[nH]c([N+](=O)[O-])n1 | O=[N+]([O-])c1nc(C[O-])c[nH]1 | 2.488 |
| [O]Cc1nc(C2CC2)c[nH]1 | [O-]Cc1nc(C2CC2)c[nH]1 | 2.522 |
| OCC1=NC(C2CC2)=C[N]1 | OCc1nc(C2CC2)c[n-]1 | 2.553 |
| [O]Cc1nc(Cc2ccccc2)c[nH]1 | [O-]Cc1nc(Cc2ccccc2)c[nH]1 | 2.577 |
| OCc1c[nH]c([S])n1 | OCc1c[nH]c([S-])n1 | 2.591 |
| [O]Cc1nc(-c2ccccc2)c[nH]1 | [O-]Cc1nc(-c2ccccc2)c[nH]1 | 2.694 |
| OCC1=C[N]C(S)=N1 | OCc1c[n-]c(S)n1 | 2.704 |
| OCC1=NC(Cc2ccccc2)=C[N]1 | OCc1nc(Cc2ccccc2)c[n-]1 | 2.829 |
| OCC1=NC(c2ccccc2)=C[N]1 | OCc1nc(-c2ccccc2)c[n-]1 | 2.873 |
| [O]Cc1nc(C(F)(F)F)c[nH]1 | [O-]Cc1nc(C(F)(F)F)c[nH]1 | 2.925 |
| OCC1=C[N]C(Cl)=N1 | OCc1c[n-]c(Cl)n1 | 3.051 |
| OCC1=C[N]C(C(F)(F)F)=N1 | OCc1c[n-]c(C(F)(F)F)n1 | 3.490 |
| OCC1=NC(C(F)(F)F)=C[N]1 | OCc1nc(C(F)(F)F)c[n-]1 | 3.586 |
| O=[N+]([O-])C1=NC(c2ccccc2)=C[N]1 | O=[N+]([O-])c1nc(-c2ccccc2)c[n-]1 | 3.634 |
| O=[N+]([O-])C1=NC(Cc2ccccc2)=C[N]1 | O=[N+]([O-])c1nc(Cc2ccccc2)c[n-]1 | 3.661 |
| O=[N+]([O-])C1=NC(CO)=C[N]1 | O=[N+]([O-])c1nc(CO)c[n-]1 | 3.841 |
| O=[N+]([O-])C1=NC(Br)=C[N]1 | O=[N+]([O-])c1nc(Br)c[n-]1 | 3.983 |
| O=[N+]([O-])C1=NC(C(F)(F)F)=C[N]1 | O=[N+]([O-])c1nc(C(F)(F)F)c[n-]1 | 4.453 |